**Enthalpies of homolysis of C#CCC1(C)OCCO1, calculated (gas phase, 298.15 K, machine-learned potential, ±0.02 eV)**

bond: radicals formed | enthalpy of homolysis (eV)
C-H: [C]#CCC1(C)OCCO1 + [H] | 5.778
C-C: [C]#C + [CH2]C1(C)OCCO1 | 5.504
C-H: C#CCC1([CH2])OCCO1 + [H] | 4.514
C-H: C#CCC1(C)O[CH]CO1 + [H] | 4.139
C-H: C#C[CH]C1(C)OCCO1 + [H] | 3.932
C-C: C#CC[C]1OCCO1 + [CH3] | 3.807
C-C: C#C[CH2] + C[C]1OCCO1 | 3.247